**Bonds broken and formed, computed (isolated molecules, 298.15 K, bond dissociation enthalpies in kJ/mol, machine-learned potential, ±1.9 kJ/mol)**

NCOCCCO + Br → NCOCCBr + CO; broken C-C in NCOCCCO 368.6, Br-H in Br 364.7; formed C-Br in NCOCCBr 298.3, C-H in CO 401.6; ΔH 733.3 - 699.9 = 33.4 kJ/mol